Computed isomers (gas phase, 298.15 K)

C10H15BN2O3 (±3 kJ/mol)

{"isomer": "Cc1ccc(CNC(=O)[C@@H](N)B(O)O)cc1", "relative_enthalpy_kj_per_mol": 0}
{"isomer": "Cc1ccc([C@@H](N)C(=O)NCB(O)O)cc1", "relative_enthalpy_kj_per_mol": 15}
{"isomer": "CN(Cc1ccc(N)cc1)C(=O)CB(O)O", "relative_enthalpy_kj_per_mol": 17}
{"isomer": "OB(O)[C@@H]1CCC[C@@H]1COc1ccnnc1", "relative_enthalpy_kj_per_mol": 224}
{"isomer": "O/N=C\\[C@@H]1CC[C@@H]1Cc1cc[nH]c1B(O)O", "relative_enthalpy_kj_per_mol": 282}

C8H15NO4 (±1 kJ/mol)

{"isomer": "CC(=O)CC[C@@H](O)[C@@H](O)NC(C)=O", "relative_enthalpy_kj_per_mol": 0}
{"isomer": "CC(=O)CC[C@@H](O)[C@H](O)NC(C)=O", "relative_enthalpy_kj_per_mol": 3}

C11H17N2P (±3 kJ/mol)

{"isomer": "CP(C)[C@@]1(N)CCc2cccnc2C1", "relative_enthalpy_kj_per_mol": 0}
{"isomer": "CP(C)c1cnc2c(c1)CCCCN2", "relative_enthalpy_kj_per_mol": 1}